## Calculated heats of reaction (gas phase, 298.15 K, ±0.9 kcal/mol)

| reaction | ΔH (kcal/mol) | ΔG (kcal/mol) |
| --- | --- | --- |
| C(=Cc1ccncc1)CCCc1cccs1 → C(=CC1CC1c1cccs1)c1ccncc1 + [H][H] | 33.0 | 25.0 |
| CC(=O)Nc1ccc2c(Cl)c(N(C)C)oc2c1 + Cl → CC(=O)Nc1ccc2cc(N(C)C)oc2c1 + ClCl | 24.0 | 23.6 |
| CC(C)(CCl)c1c[nH]c2cc(CN)ccc12 + Cl → CC(C)(C)c1c[nH]c2cc(CN)ccc12 + ClCl | 29.2 | 28.4 |